Tautomers (calculated, gas phase, 298.15 K, ±1.7 kJ/mol):

tautomer A                      tautomer B                      ΔH (A to B) (kJ/mol)  ΔG (A to B) (kJ/mol)  B at equilibrium (%)
c1nc2cn[nH]cc-2n1               c1nc2cnncc2[nH]1                -5.3                  -6.1                  92
c1ncc(CN=c2[nH]sc3c2CCC3)nn1    c1ncc(CNc2nsc3c2CCC3)nn1        -56.6                 -57.2                 >99
c1ncc(N=c2cncc3[nH]ncnc2-3)cn1  c1ncc(Nc2cncc3nncnc23)cn1       -106.1                -103.5                >99
c1nc(SCOCC2CCCC3CCOCC32)c[nH]1  c1ncc(SCOCC2CCCC3CCOCC32)[nH]1  -41.6                 -38.2                 >99
c1nc2cnc[nH]c-2n1               c1ncc2[nH]cnc2n1                -26.6                 -27.0                 >99
c1nc2c[nH]cnc-2n1               c1ncc2[nH]cnc2n1                -39.3                 -39.6                 >99
c1ncc2nc[nH]c2n1                c1ncc2[nH]cnc2n1                15.6                  15.4                  <1
C1=NC=C2CCN=C2N1                c1ncc2c(n1)NCC2                 -45.7                 -42.8                 >99
C1=NC2=NCCC2=CN1                c1ncc2c(n1)NCC2                 -67.0                 -63.5                 >99